**Computed conformers (isolated molecules, atoms numbered as in the SMILES, hydrogens last, from a machine-learned potential, ±0.4 kJ/mol)**

COC(=O)[C@@H]1C[C@@H](Cl)[C@@H](Cl)[C@@H]([N+](=O)[O-])[C@H]1O

conformer: shape | relative energy (kJ/mol)
1: C1-O2-C3-O4 0°; O2-C3-C5-C6 -71°; C9-C11-N12-O13 127°; C11-C15-O16-H27 -59°; C3 on C5 axial; Cl8 on C7 equatorial; Cl10 on C9 axial; N12 on C11 equatorial; O16 on C15 axial; hydrogen bond O16-H···O13 2.07 Å | 0.0
2: C1-O2-C3-O4 -1°; O2-C3-C5-C6 -179°; C9-C11-N12-O13 121°; C11-C15-O16-H27 -58°; C3 on C5 axial; Cl8 on C7 equatorial; Cl10 on C9 axial; N12 on C11 equatorial; O16 on C15 axial; hydrogen bond O16-H···O13 2.09 Å | 5.6
3: C1-O2-C3-O4 -1°; O2-C3-C5-C6 -88°; C9-C11-N12-O13 164°; C11-C15-O16-H27 46°; C3 on C5 axial; Cl8 on C7 equatorial; Cl10 on C9 axial; N12 on C11 equatorial; O16 on C15 axial | 9.6

C=CCC[C@@H](CN)CC(=O)OC

1: C1-C2-C3-C4 117°; C2-C3-C4-C5 -176°; C3-C4-C5-C6 176°; C4-C5-C6-N7 69°; C5-C6-N7-H23 -160° | 0.0
2: C1-C2-C3-C4 124°; C2-C3-C4-C5 -56°; C3-C4-C5-C6 172°; C4-C5-C6-N7 -70°; C5-C6-N7-H23 -72° | 1.4
3: C1-C2-C3-C4 -2°; C2-C3-C4-C5 -173°; C3-C4-C5-C6 177°; C4-C5-C6-N7 179°; C5-C6-N7-H23 161° | 2.5
4: C1-C2-C3-C4 118°; C2-C3-C4-C5 -177°; C3-C4-C5-C6 173°; C4-C5-C6-N7 67°; C5-C6-N7-H23 -57° | 4.0
5: C1-C2-C3-C4 118°; C2-C3-C4-C5 -179°; C3-C4-C5-C6 -57°; C4-C5-C6-N7 -53°; C5-C6-N7-H23 178° | 4.5

OCCO[SiH3]

1: H6-O1-C2-C3 -54°; O1-C2-C3-O4 60°; C2-C3-O4-Si5 179° | 0.0
2: H6-O1-C2-C3 158°; O1-C2-C3-O4 -66°; C2-C3-O4-Si5 71° | 4.3
3: H6-O1-C2-C3 71°; O1-C2-C3-O4 62°; C2-C3-O4-Si5 -69° | 5.7
4: H6-O1-C2-C3 72°; O1-C2-C3-O4 180°; C2-C3-O4-Si5 -178° | 10.2
5: H6-O1-C2-C3 -178°; O1-C2-C3-O4 179°; C2-C3-O4-Si5 102° | 12.0

13
OCCO[SiH3] conformer 1, 0.0 kJ/mol
O 1.112 -2.043 -0.579
C 1.584 -0.720 -0.445
C 0.453 0.275 -0.506
O -0.434 -0.017 0.568
Si -1.781 0.884 0.818
H 0.436 -2.161 0.094
H 2.124 -0.590 0.498
H 2.276 -0.544 -1.267
H 0.842 1.294 -0.412
H -0.074 0.181 -1.459
H -2.671 0.828 -0.360
H -2.448 0.317 1.997
H -1.419 2.296 1.054

13
OCCO[SiH3] conformer 2, 4.3 kJ/mol
O 1.277 -0.308 -0.880
C 0.928 1.011 -0.483
C 0.129 0.884 0.787
O -1.110 0.247 0.562
Si -1.298 -1.349 0.225
H 1.475 -0.314 -1.817
H 0.320 1.503 -1.245
H 1.822 1.612 -0.296
H -0.078 1.875 1.191
H 0.716 0.325 1.522
H -0.285 -2.152 0.936
H -1.250 -1.645 -1.219
H -2.644 -1.690 0.717

13
OCCO[SiH3] conformer 3, 5.7 kJ/mol
O 0.454 1.251 -0.992
C -0.898 0.858 -0.805
C -0.991 -0.538 -0.236
O -0.387 -0.630 1.034
Si 1.226 -0.524 1.322
H 0.818 0.750 -1.724
H -1.320 1.570 -0.100
H -1.465 0.915 -1.738
H -2.039 -0.819 -0.124
H -0.523 -1.248 -0.928
H 1.675 0.845 1.620
H 1.471 -1.370 2.503
H 1.979 -1.060 0.167

13
OCCO[SiH3] conformer 4, 10.2 kJ/mol
O -2.237 0.897 -1.362
C -0.868 0.532 -1.349
C -0.439 0.069 0.028
O 0.932 -0.285 -0.032
Si 1.715 -0.890 1.273
H -2.335 1.725 -0.891
H -0.757 -0.286 -2.057
H -0.224 1.351 -1.674
H -1.052 -0.783 0.334
H -0.591 0.875 0.755
H 1.094 -2.156 1.715
H 3.106 -1.113 0.859
H 1.657 0.066 2.400

C[Si](C)(C)C[Si](C)(C)S[C@@H]1CCN[C@@H](O)O1

1: C1-Si2-C5-Si6 69°; Si2-C5-Si6-C7 -169°; C5-Si6-S9-C10 40°; Si6-S9-C10-C11 179°; N13-C14-O15-H41 167°; S9 on C10 axial; O15 on C14 equatorial | 0.0
2: C1-Si2-C5-Si6 169°; Si2-C5-Si6-C7 41°; C5-Si6-S9-C10 166°; Si6-S9-C10-C11 -179°; N13-C14-O15-H41 172°; S9 on C10 axial; O15 on C14 equatorial | 1.0
3: C1-Si2-C5-Si6 79°; Si2-C5-Si6-C7 79°; C5-Si6-S9-C10 44°; Si6-S9-C10-C11 180°; N13-C14-O15-H41 -172° | 12.1
4: C1-Si2-C5-Si6 79°; Si2-C5-Si6-C7 -51°; C5-Si6-S9-C10 -80°; Si6-S9-C10-C11 -179°; N13-C14-O15-H41 29° | 13.4
5: C1-Si2-C5-Si6 71°; Si2-C5-Si6-C7 -47°; C5-Si6-S9-C10 39°; Si6-S9-C10-C11 -175°; N13-C14-O15-H41 -168° | 14.2

C=C[C@@H]1CCC[C@@H](COc2ccccc2Cl)C1

1: C1-C2-C3-C4 -120°; C6-C7-C8-O9 -178°; C7-C8-O9-C10 -177°; C8-O9-C10-C11 -5°; C2 on C3 equatorial; C8 on C7 axial | 0.0
2: C1-C2-C3-C4 -120°; C6-C7-C8-O9 63°; C7-C8-O9-C10 -180°; C8-O9-C10-C11 0°; C2 on C3 axial; C8 on C7 equatorial | 0.6
3: C1-C2-C3-C4 3°; C6-C7-C8-O9 -179°; C7-C8-O9-C10 -176°; C8-O9-C10-C11 -7°; C2 on C3 equatorial; C8 on C7 axial | 0.9
4: C1-C2-C3-C4 1°; C6-C7-C8-O9 -60°; C7-C8-O9-C10 179°; C8-O9-C10-C11 3°; C2 on C3 equatorial; C8 on C7 axial | 1.5
5: C1-C2-C3-C4 121°; C6-C7-C8-O9 64°; C7-C8-O9-C10 179°; C8-O9-C10-C11 2°; C2 on C3 equatorial; C8 on C7 axial | 3.6

C=C[C@@H]1CCC[C@H](COc2ccccc2Cl)C1

1: C1-C2-C3-C4 -119°; C6-C7-C8-O9 61°; C7-C8-O9-C10 -177°; C8-O9-C10-C11 -3°; C2 on C3 equatorial; C8 on C7 equatorial | 0.0
2: C1-C2-C3-C4 -120°; C6-C7-C8-O9 175°; C7-C8-O9-C10 178°; C8-O9-C10-C11 1°; C2 on C3 equatorial; C8 on C7 equatorial | 0.5
3: C1-C2-C3-C4 122°; C6-C7-C8-O9 176°; C7-C8-O9-C10 177°; C8-O9-C10-C11 4°; C2 on C3 equatorial; C8 on C7 equatorial | 1.4
4: C1-C2-C3-C4 1°; C6-C7-C8-O9 178°; C7-C8-O9-C10 -77°; C8-O9-C10-C11 -6°; C2 on C3 equatorial; C8 on C7 equatorial | 5.4
5: C1-C2-C3-C4 2°; C6-C7-C8-O9 60°; C7-C8-O9-C10 78°; C8-O9-C10-C11 5°; C2 on C3 equatorial; C8 on C7 equatorial | 5.8